## Calculated deprotonation enthalpy by substituent (isolated molecules, 298.15 K, from a machine-learned potential, ±2 kJ/mol)

{"substituent": "mercapto", "molecule": "C=CCNC(=O)C(N)S", "product": "C=CCNC(=O)[C-](N)S", "deprotonation_enthalpy_kj_per_mol": 1521.0}
{"substituent": "methylthio", "molecule": "C=CCNC(=O)C(N)SC", "product": "C=CCNC(=O)[C-](N)SC", "deprotonation_enthalpy_kj_per_mol": 1522.2}
{"substituent": "hydroxymethyl", "molecule": "C=CCNC(=O)C(N)CO", "product": "C=CCNC(=O)[C-](N)CO", "deprotonation_enthalpy_kj_per_mol": 1541.6}
{"substituent": "benzyl", "molecule": "C=CCNC(=O)C(N)Cc1ccccc1", "product": "C=CCNC(=O)[C-](N)Cc1ccccc1", "deprotonation_enthalpy_kj_per_mol": 1551.3}
{"substituent": "cyclopropyl", "molecule": "C=CCNC(=O)C(N)C1CC1", "product": "C=CCNC(=O)[C-](N)C1CC1", "deprotonation_enthalpy_kj_per_mol": 1564.6}

{"substituent": "carboxy", "molecule": "COCC(N)C(=O)NCC(=O)O", "product": "COCC(N)C(=O)[N-]CC(=O)O", "deprotonation_enthalpy_kj_per_mol": 1414.5}
{"substituent": "4-fluorophenyl", "molecule": "COCC(N)C(=O)NCc1ccc(F)cc1", "product": "COCC(N)C(=O)[N-]Cc1ccc(F)cc1", "deprotonation_enthalpy_kj_per_mol": 1458.8}
{"substituent": "dimethylphosphino", "molecule": "COCC(N)C(=O)NCP(C)C", "product": "COCC(N)C(=O)[N-]CP(C)C", "deprotonation_enthalpy_kj_per_mol": 1481.5}
{"substituent": "dimethylamino", "molecule": "COCC(N)C(=O)NCN(C)C", "product": "COCC(N)C(=O)[N-]CN(C)C", "deprotonation_enthalpy_kj_per_mol": 1487.8}
{"substituent": "H", "molecule": "CNC(=O)C(N)COC", "product": "C[N-]C(=O)C(N)COC", "deprotonation_enthalpy_kj_per_mol": 1493.7}

{"substituent": "nitro", "molecule": "COC(=O)CNC(=O)NC[N+](=O)[O-]", "product": "COC(=O)CNC(=O)N[CH-][N+](=O)[O-]", "deprotonation_enthalpy_kj_per_mol": 1432.2}
{"substituent": "formyl", "molecule": "COC(=O)CNC(=O)NCC=O", "product": "COC(=O)CNC(=O)N[CH-]C=O", "deprotonation_enthalpy_kj_per_mol": 1445.6}
{"substituent": "acetyl", "molecule": "COC(=O)CNC(=O)NCC(C)=O", "product": "COC(=O)CNC(=O)N[CH-]C(C)=O", "deprotonation_enthalpy_kj_per_mol": 1453.8}
{"substituent": "cyano", "molecule": "COC(=O)CNC(=O)NCC#N", "product": "COC(=O)CNC(=O)N[CH-]C#N", "deprotonation_enthalpy_kj_per_mol": 1473.8}
{"substituent": "methylsulfonyl", "molecule": "COC(=O)CNC(=O)NCS(C)(=O)=O", "product": "COC(=O)CNC(=O)N[CH-]S(C)(=O)=O", "deprotonation_enthalpy_kj_per_mol": 1499.4}